Tautomeric equilibria (computed, isolated molecules, 298.15 K, from a machine-learned potential, ±1.9 kJ/mol)

tautomer A: tautomer B | ΔH (A to B) (kJ/mol) | ΔG (A to B) (kJ/mol)
- CC(=N)c1ccco1: C=C(N)c1ccco1 | 21 | 22
- CC(=N)c1cccs1: C=C(N)c1cccs1 | 21 | 22
- CC(=O)CC(=N)C1CCC1: C=C(O)CC(=N)C1CCC1 | 39 | 43
- CC(=O)CC(=N)C1CCC1: C=C(O)C=C(N)C1CCC1 | 42 | 45
- CC(=O)CC(=N)C1CCC1: CC(O)=CC(=N)C1CCC1 | -13 | -9
- CC(=O)CC(=N)C1CCC1: C=C(O)CC(N)=C1CCC1 | 59 | 61